## Calculated electron affinities of radicals (isolated molecules, 298.15 K, machine-learned potential, ±0.6 kcal/mol)

{"radical": "[NH]C(=O)N1CC(Cc2ccccc2)CC1=O", "anion": "[NH-]C(=O)N1CC(Cc2ccccc2)CC1=O", "electron_affinity_kcal_per_mol": 71.4}
{"radical": "NC(=O)N1CC(Cc2ccccc2)[CH]C1=O", "anion": "NC(=O)N1CC(Cc2ccccc2)[CH-]C1=O", "electron_affinity_kcal_per_mol": 52.3}